**Calculated bond strengths (isolated molecules, 298.15 K, from a machine-learned potential, ±0.02 eV)**

CC(CC=O)C(N)=O

bond: radicals formed | bond dissociation enthalpy (eV)
N-H: CC(CC=O)C([NH])=O + hydrogen atom ([H]) | 4.876
C-H: [CH2]C(CC=O)C(N)=O + hydrogen atom ([H]) | 4.435
C-N: CC([C]=O)CC=O + amino radical ([NH2]) | 4.353
C-H: C[C](CC=O)C(N)=O + hydrogen atom ([H]) | 4.052
C-H: CC(C[C]=O)C(N)=O + hydrogen atom ([H]) | 3.920
C-H: CC([CH]C=O)C(N)=O + hydrogen atom ([H]) | 3.899
C-C: C[CH]CC=O + N[C]=O | 3.792
C-C: [CH2]C(C)C(N)=O + formyl radical ([CH]=O) | 3.737
C-C: methyl radical ([CH3]) + NC(=O)[CH]CC=O | 3.687
C-C: C[CH]C(N)=O + [CH2]C=O | 3.369

CC(CC=O)C1CCC1

C-H: [CH2]C(CC=O)C1CCC1 + hydrogen atom ([H]) | 4.425
C-H: CC(CC=O)C1[CH]CC1 + hydrogen atom ([H]) | 4.356
C-H: CC(CC=O)C1C[CH]C1 + hydrogen atom ([H]) | 4.339
C-H: CC(CC=O)[C]1CCC1 + hydrogen atom ([H]) | 4.286
C-H: C[C](CC=O)C1CCC1 + hydrogen atom ([H]) | 4.216
C-H: CC([CH]C=O)C1CCC1 + hydrogen atom ([H]) | 3.919
C-C: C[CH]CC=O + [CH]1CCC1 | 3.885
C-H: CC(C[C]=O)C1CCC1 + hydrogen atom ([H]) | 3.857
C-C: methyl radical ([CH3]) + O=CC[CH]C1CCC1 | 3.837
C-C: [CH2]C(C)C1CCC1 + formyl radical ([CH]=O) | 3.642
C-C: C[CH]C1CCC1 + [CH2]C=O | 3.537

CC(CC=O)C1CO1

C-H: CC(CC=O)C1[CH]O1 + hydrogen atom ([H]) | 4.512
C-H: CC(CC=O)[C]1CO1 + hydrogen atom ([H]) | 4.449
C-H: [CH2]C(CC=O)C1CO1 + hydrogen atom ([H]) | 4.432
C-C: C[CH]CC=O + [CH]1CO1 | 4.132
C-H: C[C](CC=O)C1CO1 + hydrogen atom ([H]) | 4.118
C-H: CC([CH]C=O)C1CO1 + hydrogen atom ([H]) | 3.962
C-H: CC(C[C]=O)C1CO1 + hydrogen atom ([H]) | 3.874
C-C: methyl radical ([CH3]) + O=CC[CH]C1CO1 | 3.776
C-C: [CH2]C(C)C1CO1 + formyl radical ([CH]=O) | 3.648
C-C: C[CH]C1CO1 + [CH2]C=O | 3.452